A relaxed molecule, calculated positions (Å). Atoms in the order of the SMILES, hydrogens last

# CC(=O)O/C=C/[C@H]1C[C@H]1O

atom x y z
C1 -0.733 1.652 -3.719
C2 -0.831 1.788 -2.232
O3 -1.273 2.734 -1.637
O4 -0.348 0.673 -1.627
C5 -0.386 0.640 -0.243
C6 0.051 -0.441 0.394
C7 0.039 -0.550 1.861
C8 -0.179 -1.910 2.499
C9 1.165 -1.279 2.558
O10 2.156 -1.890 1.788
H11 -1.092 2.560 -4.189
H12 0.300 1.461 -4.003
H13 -1.327 0.801 -4.044
H14 -0.788 1.527 0.225
H15 0.433 -1.277 -0.178
H16 -0.368 0.301 2.387
H17 -0.273 -2.745 1.820
H18 -0.769 -1.967 3.400
H19 1.501 -0.879 3.506
H20 2.725 -1.201 1.437